## Computed geometry and vibrations of CC(C)(C)c1cnc(S(C)(=O)=O)nc1, C9H14N2O2S (isolated molecules, Å, at the energy minimum)

28
C9H14N2O2S
H -2.241 -2.144 -0.028
O 1.362 4.286 0.786
C -0.203 -0.366 -0.455
S 0.478 3.525 1.613
H 0.776 -3.328 -1.901
H -1.139 0.923 -1.918
C 0.926 -2.368 -1.406
H 1.470 -2.550 -0.480
H -1.442 -3.562 -0.717
N -0.414 2.022 -0.349
O -0.811 4.040 1.961
H -0.585 -0.916 -3.171
H 1.492 4.054 3.591
C 0.454 -0.293 0.772
H 2.270 2.622 2.852
C 0.221 1.940 0.807
C 1.328 3.099 3.097
N 0.675 0.855 1.418
H -2.141 -1.085 -2.343
H 0.820 -1.185 1.263
H -1.294 -2.511 -2.934
H -0.776 -2.786 0.718
C -0.620 0.859 -0.972
C -1.273 -2.600 -0.234
H 1.548 -1.745 -2.049
C -1.156 -1.532 -2.476
C -0.428 -1.702 -1.144
H 0.702 2.451 3.701

Vibrational wavenumbers, cm⁻¹: 20, 52, 54, 124, 154, 217, 218, 232, 232, 272, 280, 314, 331, 333, 342, 367, 388, 401, 459, 466, 512, 535, 578, 602, 646, 771, 805, 807, 867, 948, 958, 958, 966, 977, 978, 999, 1048, 1053, 1057, 1145, 1175, 1212, 1244, 1248, 1258, 1307, 1321, 1356, 1385, 1397, 1404, 1417, 1434, 1449, 1454, 1459, 1490, 1491, 1496, 1512, 1515, 1527, 1593, 1620, 3032, 3032, 3036, 3070, 3111, 3111, 3112, 3116, 3117, 3118, 3174, 3176, 3196, 3202
Zero-point energy: 597.1 kJ/mol
Entropy at 298.15 K (vibrations below 60 cm^-1 counted as 60): 495.2 J/(mol K)
Rotational constants (GHz): 1.688, 0.302, 0.287